# Bond dissociation enthalpies, computed (isolated molecules, 298.15 K, some bonds left out, ±2 kJ/mol)

## O=C(O)C(=O)Cc1ccc(C(F)(F)F)cc1

bond: radicals formed, bond dissociation enthalpy (kJ/mol)
C-O: O=[C]C(=O)Cc1ccc(C(F)(F)F)cc1 + hydroxyl radical ([OH]), 450.7
C-C: O=[C]O + O=[C]Cc1ccc(C(F)(F)F)cc1, 340.1
C-C: O=[C]C(=O)O + [CH2]c1ccc(C(F)(F)F)cc1, 313.6
C-C: [CH2]C(=O)C(=O)O + FC(F)(F)c1cc[c]cc1, 398.3
C-C: O=C(O)C(=O)Cc1cc[c]cc1 + F[C](F)F, 461.8
C-F: O=C(O)C(=O)Cc1ccc([C](F)F)cc1 + fluorine atom ([F]), 496.8
C-H: O=C(O)C(=O)[CH]c1ccc(C(F)(F)F)cc1 + hydrogen atom ([H]), 343.8
C-H: O=C(O)C(=O)Cc1[c]cc(C(F)(F)F)cc1 + hydrogen atom ([H]), 475.8
C-H: O=C(O)C(=O)Cc1c[c]c(C(F)(F)F)cc1 + hydrogen atom ([H]), 478.4

## O=C(O)C(=O)Cc1ccco1

C-O: O=[C]C(=O)Cc1ccco1 + hydroxyl radical ([OH]), 448.4
C-C: O=[C]O + O=[C]Cc1ccco1, 339.8
C-C: O=[C]C(=O)O + [CH2]c1ccco1, 297.1
C-C: [CH2]C(=O)C(=O)O + [c]1ccco1, 431.2
C-H: O=C(O)C(=O)[CH]c1ccco1 + hydrogen atom ([H]), 325.4
C-H: O=C(O)C(=O)Cc1[c]cco1 + hydrogen atom ([H]), 502.3
C-H: O=C(O)C(=O)Cc1c[c]co1 + hydrogen atom ([H]), 502.7
C-H: O=C(O)C(=O)Cc1cc[c]o1 + hydrogen atom ([H]), 502.7

## C#CCC(=O)C=CCBr

C-C: [C]#C + [CH2]C(=O)C=CCBr, 491.4
C-C: C#C[CH2] + O=[C]C=CCBr, 298.4
C-C: C#CC[C]=O + [CH]=CCBr, 407.3
C-C: [CH]=CC(=O)CC#C + [CH2]Br, 422.0
C-Br: C#CCC(=O)C=C[CH2] + bromine atom ([Br]), 217.7
C-H: [C]#CCC(=O)C=CCBr + hydrogen atom ([H]), 559.7
C-H: C#C[CH]C(=O)C=CCBr + hydrogen atom ([H]), 349.7
C-H: C#CCC(=O)C=[C]CBr + hydrogen atom ([H]), 449.2
C-H: C#CCC(=O)C=C[CH]Br + hydrogen atom ([H]), 347.1

## C#CCC(=O)C=CCC(=O)O

C-C: [C]#C + [CH2]C(=O)C=CCC(=O)O, 492.5
C-C: C#C[CH2] + O=[C]C=CCC(=O)O, 298.5
C-C: C#CC[C]=O + [CH]=CCC(=O)O, 408.0
C-C: [CH]=CC(=O)CC#C + [CH2]C(=O)O, 407.3
C-C: C#CCC(=O)C=C[CH2] + O=[C]O, 310.0
C-O: C#CCC(=O)C=CC[C]=O + hydroxyl radical ([OH]), 458.3
C-H: [C]#CCC(=O)C=CCC(=O)O + hydrogen atom ([H]), 559.3
C-H: C#C[CH]C(=O)C=CCC(=O)O + hydrogen atom ([H]), 350.7
C-H: C#CCC(=O)[C]=CCC(=O)O + hydrogen atom ([H]), 457.0
C-H: C#CCC(=O)C=[C]CC(=O)O + hydrogen atom ([H]), 453.6
C-H: C#CCC(=O)C=C[CH]C(=O)O + hydrogen atom ([H]), 339.2
O-H: C#CCC(=O)C=CCC([O])=O + hydrogen atom ([H]), 462.9